Tautomeric equilibria (computed, isolated molecules, 298.15 K, ±1.2 to 3 kJ/mol):

tautomer A,tautomer B,ΔH (A to B) (kJ/mol),ΔG (A to B) (kJ/mol)
Oc1nc(C2CC2)cs1,O=c1[nH]c(C2CC2)cs1,-36,-37
CSc1cc(N)[nH]n1,CSc1cc(=N)[nH][nH]1,80,82
CSc1cc(N)[nH]n1,CSc1cc(N)n[nH]1,-7,-6
CSc1cc(N)[nH]n1,CSC1=NNC(=N)C1,42,44
CSc1cc(N)[nH]n1,CSC1=NN=C(N)C1,37,39
CC(C)(C)c1ccc2nc(Cl)[nH]c2c1,CC(C)(C)c1ccc2[nH]c(Cl)nc2c1,0,0
CS(=O)(=O)CC(=O)CCCO,CS(=O)(=O)CC(O)=CCCO,30,26
CS(=O)(=O)CC(=O)CCCO,CS(=O)(=O)C=C(O)CCCO,20,18
CC(=S)N(C)C,C=C(S)N(C)C,67,72
CC(C)(C)c1cc(O)cc(C=O)c1,CC(C)(C)C1=CC(=O)CC(C=O)=C1,66,62